Computed tautomers (gas phase, 298.15 K, ±1.5 to 4 kJ/mol)

tautomer A,tautomer B,ΔH (A to B) (kJ/mol),ΔG (A to B) (kJ/mol)
O=C(O)C1CC(Br)CCC1=O,O=C(O)C1=C(O)CCC(Br)C1,-13.5,-13.3
O=C(O)C1CC(Br)CCC1=O,OC1=CCC(Br)CC1=C(O)O,104.0,101.4
O=C(O)C1CC(Br)CCC1=O,O=C(O)C1CC(Br)CC=C1O,36.6,36.1
CSCC(C(=O)O)C(C)(C)C,CSCC(=C(O)O)C(C)(C)C,103.0,106.2
O=[N+]([O-])CCCCC(F)(F)F,[O-][N+](O)=CCCCC(F)(F)F,45.6,43.5
CS(=O)C(N)C(=O)O,CS(=O)C(=N)C(O)O,99.9,95.9
CS(=O)C(N)C(=O)O,CS(=O)C(N)=C(O)O,80.3,77.2
O=C(Cc1ccccc1)Nc1cccc(S)c1,O=C(Cc1ccccc1)N=C1C=CCC(S)=C1,113.7,114.5
O=C(Cc1ccccc1)Nc1cccc(S)c1,OC(Cc1ccccc1)=NC1=CC=CC(=S)C1,136.9,140.5
O=C(Cc1ccccc1)Nc1cccc(S)c1,OC(=Cc1ccccc1)N=C1C=CCC(S)=C1,170.3,171.4
O=C(Cc1ccccc1)Nc1cccc(S)c1,O=C(Cc1ccccc1)NC1=CC(=S)CC=C1,95.7,95.2
CC(=O)CCC(=O)O,CC(O)=CCC(=O)O,40.5,44.3
CC(=O)CCC(=O)O,C=C(O)CC=C(O)O,151.9,155.7
CC(=O)CCC(=O)O,C=C(O)CCC(=O)O,49.1,53.3
CC(=O)CCC(=O)O,CC(=O)CC=C(O)O,93.5,96.5
CC(C)C(CCN)CCC(=O)O,CC(C)C(CC=C(O)O)CCN,85.0,91.1
ON=CNC#CNc1nc[nH]n1,O=NCNC#CN=c1[nH]cn[nH]1,116.0,118.9
ON=CNC#CNc1nc[nH]n1,ONC=NC#CNc1nc[nH]n1,22.3,29.0
ON=CNC#CNc1nc[nH]n1,O=NCNC#CNc1nnc[nH]1,117.3,118.6
ON=CNC#CNc1nc[nH]n1,ONC=NC#CN=c1[nH]cn[nH]1,52.9,55.5
CS(=O)(=O)c1cccc(C(=O)NCO)c1,CS(=O)(=O)c1cccc(C(O)=NCO)c1,53.8,54.4
C#CC1Nc2nc(C(Oc3ncncn3)B(O)O)nnc21,C#CC1N=C2NC(C(Oc3ncncn3)B(O)O)=NN=C21,40.3,38.6
C#CC1Nc2nc(C(Oc3ncncn3)B(O)O)nnc21,C#CC1N=C2N=C(C(Oc3ncncn3)B(O)O)NN=C21,24.7,22.7
CC(=O)CC(N)CCN,CC(O)=CC(N)CCN,25.1,29.3
CC(=O)CC(N)CCN,C=C(O)CC(N)CCN,29.2,36.3
O=C(Nc1ncncc1C#CO)NC1CCc2ccccc21,OC#Cc1cncnc1NC(O)=NC1CCc2ccccc21,64.6,66.6
O=C(Nc1ncncc1C#CO)NC1CCc2ccccc21,O=C(N=c1nc[nH]cc1C#CO)NC1CCc2ccccc21,95.6,94.7
O=C(Nc1ncncc1C#CO)NC1CCc2ccccc21,O=C(N=c1[nH]cncc1C#CO)NC1CCc2ccccc21,34.4,35.5